Conformers, calculated (isolated molecules, atoms numbered as in the SMILES, hydrogens last, machine-learned potential, ±0.1 kcal/mol):

**COC(=O)/C=C(\c1ccc([N+](=O)[O-])cc1)C1CC1**

conformer,shape,ΔE (kcal/mol)
1,C1-O2-C3-O4 0°; O2-C3-C5-C6 -175°; C5-C6-C7-C8 56°; C9-C10-N11-O12 -1°; C5-C6-C16-C17 8°,0.00
2,C1-O2-C3-O4 0°; O2-C3-C5-C6 179°; C5-C6-C7-C8 -105°; C9-C10-N11-O12 0°; C5-C6-C16-C17 -17°,0.49
3,C1-O2-C3-O4 -4°; O2-C3-C5-C6 -38°; C5-C6-C7-C8 -49°; C9-C10-N11-O12 -179°; C5-C6-C16-C17 -13°,0.62
4,C1-O2-C3-O4 0°; O2-C3-C5-C6 179°; C5-C6-C7-C8 -90°; C9-C10-N11-O12 -180°; C5-C6-C16-C17 34°,0.78

**CO/C=C(/B(O)O)C1CC1**

conformer,shape,ΔE (kcal/mol)
1,C1-O2-C3-C4 -178°; C3-C4-B5-O6 178°; C4-B5-O6-H15 2°; C4-B5-O7-H16 180°; C3-C4-C8-C9 56°,0.00
2,C1-O2-C3-C4 -177°; C3-C4-B5-O6 0°; C4-B5-O6-H15 180°; C4-B5-O7-H16 0°; C3-C4-C8-C9 -144°,1.66
3,C1-O2-C3-C4 -177°; C3-C4-B5-O6 23°; C4-B5-O6-H15 9°; C4-B5-O7-H16 -179°; C3-C4-C8-C9 -153°,2.16

**CO/C=C(\B(O)O)C1CC1**

conformer,shape,ΔE (kcal/mol)
1,C1-O2-C3-C4 -166°; C3-C4-B5-O6 -180°; C4-B5-O6-H15 -180°; C4-B5-O7-H16 0°; C3-C4-C8-C9 -143°,0.00
2,C1-O2-C3-C4 -175°; C3-C4-B5-O6 -177°; C4-B5-O6-H15 3°; C4-B5-O7-H16 -1°; C3-C4-C8-C9 110°,1.27
3,C1-O2-C3-C4 -173°; C3-C4-B5-O6 -180°; C4-B5-O6-H15 0°; C4-B5-O7-H16 0°; C3-C4-C8-C9 -144°,4.18

**CO/C=C(/C#N)C1CC1**

conformer,shape,ΔE (kcal/mol)
1,C1-O2-C3-C4 -179°; C3-C4-C7-C8 57°,0.00
2,C1-O2-C3-C4 -178°; C3-C4-C7-C8 37°,0.58
3,C1-O2-C3-C4 13°; C3-C4-C7-C8 145°,2.62

**CO/C=C(\C#N)C1CC1**

conformer,shape,ΔE (kcal/mol)
1,C1-O2-C3-C4 -1°; C3-C4-C7-C8 38°,0.00
2,C1-O2-C3-C4 -176°; C3-C4-C7-C8 -106°,0.21

**CO/C=C(/C(F)F)C1CC1**

conformer,shape,ΔE (kcal/mol)
1,C1-O2-C3-C4 -178°; C3-C4-C5-F6 122°; C3-C4-C8-C9 37°,0.00
2,C1-O2-C3-C4 179°; C3-C4-C5-F6 -115°; C3-C4-C8-C9 -46°,0.47
3,C1-O2-C3-C4 -176°; C3-C4-C5-F6 11°; C3-C4-C8-C9 52°,0.99
4,C1-O2-C3-C4 175°; C3-C4-C5-F6 0°; C3-C4-C8-C9 35°,1.16
5,C1-O2-C3-C4 5°; C3-C4-C5-F6 131°; C3-C4-C8-C9 147°,3.08